Molecules relaxed and distorted, calculated positions (bohr). Atoms in the order of the SMILES, hydrogens last

# Nc1ccc(C=C(C2CC2)C2CC2)cc1

Relaxed:
32
positions
N -6.711 -2.900 -6.351
C -4.599 -2.424 -4.838
C -3.959 0.045 -4.158
C -1.940 0.511 -2.556
C -0.487 -1.464 -1.563
C 1.691 -1.058 0.106
C 2.029 0.753 1.859
C 4.480 1.064 3.198
C 6.931 0.087 2.171
C 6.408 2.879 2.123
C 0.072 2.617 2.651
C -0.930 2.468 5.318
C -2.614 1.848 3.116
C -1.115 -3.922 -2.301
C -3.142 -4.406 -3.892
H -6.631 -4.548 -7.297
H -7.169 -1.466 -7.515
H -5.055 1.606 -4.897
H -1.466 2.440 -2.088
H 3.209 -2.415 -0.129
H 4.326 1.112 5.239
H 6.910 -0.894 0.384
H 8.305 -0.606 3.510
H 5.971 3.705 0.308
H 7.429 4.086 3.412
H 0.362 4.523 1.961
H -1.246 4.213 6.327
H -0.290 0.906 6.467
H -3.082 -0.115 2.815
H -4.090 3.167 2.623
H 0.002 -5.486 -1.603
H -3.597 -6.333 -4.408

0.0229 hartree higher:
32
positions
N -6.711 -2.900 -6.351
C -4.599 -2.424 -4.838
C -3.959 0.045 -4.158
C -1.940 0.511 -2.556
C -0.487 -1.464 -1.563
C 1.691 -1.058 0.106
C 2.029 0.753 1.859
C 4.480 1.064 3.198
C 6.931 0.087 2.171
C 6.532 3.025 2.276
C 0.072 2.617 2.651
C -0.930 2.468 5.318
C -2.614 1.848 3.116
C -1.115 -3.922 -2.301
C -3.142 -4.406 -3.892
H -6.631 -4.548 -7.297
H -7.169 -1.466 -7.515
H -5.055 1.606 -4.897
H -1.466 2.440 -2.088
H 3.209 -2.415 -0.129
H 4.326 1.112 5.239
H 6.910 -0.894 0.384
H 8.305 -0.606 3.510
H 5.971 3.705 0.308
H 7.429 4.086 3.412
H 0.362 4.523 1.961
H -1.246 4.213 6.327
H -0.290 0.906 6.467
H -3.082 -0.115 2.815
H -4.090 3.167 2.623
H 0.002 -5.486 -1.603
H -3.597 -6.333 -4.408

# NC(=O)/C=C/[C@H]1C[C@H]1c1ccc(Cl)cc1

0.0131 hartree higher:
27
positions
N -2.414 1.568 8.304
C -1.172 1.789 6.114
O 1.084 2.155 6.013
C -2.828 1.461 3.744
C -1.734 1.602 1.472
C -3.232 1.299 -0.867
C -2.386 2.862 -3.100
C -2.023 0.006 -3.143
C 0.629 -1.104 -2.952
C 0.983 -3.175 -1.456
C 3.462 -4.320 -1.258
C 5.362 -3.218 -2.626
Cl 8.279 -4.595 -2.483
C 4.991 -1.133 -4.149
C 2.582 -0.086 -4.264
H -1.403 1.613 9.970
H -4.267 1.135 8.366
H -4.819 1.160 4.099
H 0.239 1.921 1.343
H -5.229 1.067 -0.613
H -3.783 3.658 -4.360
H -0.722 4.027 -2.927
H -3.381 -1.001 -4.211
H -0.578 -3.985 -0.336
H 3.759 -5.953 -0.088
H 6.544 -0.373 -5.222
H 2.196 1.597 -5.445

Relaxed:
27
positions
N -2.427 1.582 8.330
C -1.175 1.760 6.084
O 1.089 2.146 5.981
C -2.803 1.482 3.817
C -1.788 1.594 1.508
C -3.220 1.343 -0.846
C -2.389 2.850 -3.132
C -2.016 0.053 -3.116
C 0.562 -1.065 -2.936
C 0.988 -3.186 -1.426
C 3.366 -4.283 -1.273
C 5.342 -3.244 -2.652
Cl 8.315 -4.600 -2.476
C 4.973 -1.136 -4.166
C 2.579 -0.059 -4.295
H -1.397 1.601 9.922
H -4.241 1.052 8.411
H -4.814 1.189 4.071
H 0.237 1.893 1.385
H -5.232 1.057 -0.631
H -3.838 3.645 -4.325
H -0.731 4.015 -2.879
H -3.338 -1.028 -4.243
H -0.554 -3.970 -0.336
H 3.697 -5.913 -0.090
H 6.537 -0.357 -5.220
H 2.281 1.585 -5.471